Heats of reaction, computed (gas phase, 298.15 K, ±3 kJ/mol):

reaction	type	reaction enthalpy (kJ/mol)	ΔG (kJ/mol)
N#CC(Cl)NC(=O)C(CF)C(F)(F)F + hydrogen chloride (Cl) -> N#CCNC(=O)C(CF)C(F)(F)F + chlorine (ClCl)	reverse of the chlorination of a saturated carbon	104	100
CCF + N#CCNC(=O)CC(F)(F)F -> N#CCNC(=O)C(CF)C(F)(F)F + methane (C)	reverse of the exchange of groups with methane	0	10
NC(=O)CNC(=O)C(CF)C(F)(F)F -> N#CCNC(=O)C(CF)C(F)(F)F + water (O)	reverse of the addition of water to the C≡N bond	99	54
N#CCNC(=O)C(Cl)(CF)C(F)(F)F + hydrogen chloride (Cl) -> N#CCNC(=O)C(CF)C(F)(F)F + chlorine (ClCl)	reverse of the chlorination of a saturated carbon	99	94
CN(C)C(Cl)CCC(=O)O + hydrogen chloride (Cl) -> CN(C)CCCC(=O)O + chlorine (ClCl)	reverse of the chlorination of a saturated carbon	149	150
propionic acid (CCC(=O)O) + CCN(C)C -> CN(C)CCCC(=O)O + methane (C)	reverse of the exchange of groups with methane	-17	-2
CNC(=O)CCCN(C)C + water (O) -> CN(C)CCCC(=O)O + methylamine (CN)	reverse of the condensation of the acid with methylamine	25	24
CCCN(C)C + carbon dioxide (O=C=O) -> CN(C)CCCC(=O)O	reverse of the loss of carbon dioxide	21	70